Isomers of C7H13ClOS, calculated (isolated molecules, 298.15 K, ±0.2 kcal/mol)

{"isomer": "C=CC[C@H](Cl)CC[S@](C)=O", "relative_enthalpy_kcal_per_mol": 0.0}
{"isomer": "C=CC[C@H](Cl)CC[S@@](C)=O", "relative_enthalpy_kcal_per_mol": 0.2}